# Conformers, computed (isolated molecules, atoms numbered as in the SMILES, hydrogens last, from a machine-learned potential, ±0.4 kJ/mol)

## C#C[C@H]1O[C@@](C(F)(F)F)([Si](C)(C)C)[C@@H]1C(N)=O

{"conformer": "1", "shape": "O4-C5-C6-F7 59°; O4-C5-Si10-C11 -77°; C5-C14-C15-N16 65°; C14-C15-N16-H30 -173°", "energy_above_the_lowest_kj_per_mol": 0.00}
{"conformer": "2", "shape": "O4-C5-C6-F7 54°; O4-C5-Si10-C11 159°; C5-C14-C15-N16 -133°; C14-C15-N16-H30 -1°", "energy_above_the_lowest_kj_per_mol": 6.19}
{"conformer": "3", "shape": "O4-C5-C6-F7 -177°; O4-C5-Si10-C11 -60°; C5-C14-C15-N16 -114°; C14-C15-N16-H30 18°", "energy_above_the_lowest_kj_per_mol": 6.47}

## Cc1c(C(=O)NCN)cccc1C(F)F

{"conformer": "1", "shape": "C2-C3-C4-O5 46°; C3-C4-N6-C7 -179°; C4-N6-C7-N8 70°; N6-C7-N8-H22 -62°; C11-C12-C13-F14 16°", "energy_above_the_lowest_kj_per_mol": 0.00}
{"conformer": "2", "shape": "C2-C3-C4-O5 -47°; C3-C4-N6-C7 -180°; C4-N6-C7-N8 69°; N6-C7-N8-H22 -61°; C11-C12-C13-F14 115°", "energy_above_the_lowest_kj_per_mol": 1.31}
{"conformer": "3", "shape": "C2-C3-C4-O5 -49°; C3-C4-N6-C7 179°; C4-N6-C7-N8 -70°; N6-C7-N8-H22 62°; C11-C12-C13-F14 115°", "energy_above_the_lowest_kj_per_mol": 1.94}
{"conformer": "4", "shape": "C2-C3-C4-O5 47°; C3-C4-N6-C7 -176°; C4-N6-C7-N8 142°; N6-C7-N8-H22 162°; C11-C12-C13-F14 -102°", "energy_above_the_lowest_kj_per_mol": 7.45}
{"conformer": "5", "shape": "C2-C3-C4-O5 -138°; C3-C4-N6-C7 171°; C4-N6-C7-N8 -74°; N6-C7-N8-H22 -170°; C11-C12-C13-F14 -113°", "energy_above_the_lowest_kj_per_mol": 8.87}

## CO[C@H]1C[C@@H](O)[C@H](NN)[C@](Cl)(COC(C)(C)C)C1

{"conformer": "1", "shape": "C1-O2-C3-C4 74°; C4-C5-O6-H26 170°; C5-C7-N8-N9 163°; C7-N8-N9-H29 -87°; C7-C10-C12-O13 -57°; O2 on C3 equatorial; O6 on C5 equatorial; N8 on C7 equatorial; Cl11 on C10 equatorial; C12 on C10 axial", "energy_above_the_lowest_kj_per_mol": 0.00}
{"conformer": "2", "shape": "C1-O2-C3-C4 -51°; C4-C5-O6-H26 160°; C5-C7-N8-N9 68°; C7-N8-N9-H29 81°; C7-C10-C12-O13 -66°; O2 on C3 equatorial; O6 on C5 equatorial; N8 on C7 equatorial; Cl11 on C10 equatorial; C12 on C10 axial", "energy_above_the_lowest_kj_per_mol": 6.16}
{"conformer": "3", "shape": "C1-O2-C3-C4 73°; C4-C5-O6-H26 162°; C5-C7-N8-N9 68°; C7-N8-N9-H29 83°; C7-C10-C12-O13 -54°; O2 on C3 equatorial; O6 on C5 equatorial; N8 on C7 equatorial; Cl11 on C10 equatorial; C12 on C10 axial", "energy_above_the_lowest_kj_per_mol": 12.28}
{"conformer": "4", "shape": "C1-O2-C3-C4 79°; C4-C5-O6-H26 42°; C5-C7-N8-N9 83°; C7-N8-N9-H29 -36°; C7-C10-C12-O13 -60°; O2 on C3 equatorial; O6 on C5 equatorial; N8 on C7 equatorial; Cl11 on C10 equatorial; C12 on C10 axial; hydrogen bond N9-H···O6 2.28 Å", "energy_above_the_lowest_kj_per_mol": 12.50}
{"conformer": "5", "shape": "C1-O2-C3-C4 173°; C4-C5-O6-H26 44°; C5-C7-N8-N9 133°; C7-N8-N9-H29 -39°; C7-C10-C12-O13 55°; O2 on C3 axial; O6 on C5 axial; N8 on C7 axial; Cl11 on C10 axial; C12 on C10 equatorial; hydrogen bond O6-H···O2 2.00 Å; hydrogen bond N9-H···O13 2.28 Å", "energy_above_the_lowest_kj_per_mol": 14.56}